# Computed isomers of C9H14BrN3 (gas phase, 298.15 K, ±0.6 kcal/mol)

isomer: relative enthalpy (kcal/mol)
- CC(C)(C)NNc1ccncc1Br: 8.9
- CN(C)c1cc(Br)cc(N(C)C)n1: 0.0